Geometry of C=C[C@H]1CCC(=O)[C@H](C(C)C)C1, C11H18O (calculated, gas phase, Å, at the energy minimum)

30
C11H18O
H 1.856 -1.480 1.740
H 1.041 0.736 -1.172
C 0.898 0.023 -0.359
C -0.808 -1.120 1.068
C -0.768 -1.890 -2.033
H 1.707 2.145 2.325
H -0.627 -2.698 -1.318
H 0.194 -1.656 -2.494
C 0.655 2.815 0.662
H 2.718 0.476 0.660
C -1.516 0.478 -2.374
C 1.322 1.884 1.343
H -0.544 0.782 -2.768
H -0.487 0.246 2.655
O -1.514 -2.104 1.035
H -1.988 1.353 -1.924
H 1.348 -0.917 -0.687
H 0.505 3.801 1.076
H -0.241 -1.454 3.089
C -1.377 -0.660 -1.368
C -0.607 -0.201 -0.126
C -0.067 -0.706 2.319
C 1.423 -0.519 2.026
C 1.647 0.485 0.891
H -1.031 0.758 0.198
H 1.940 -0.191 2.929
H -2.375 -0.935 -1.023
H -2.126 0.167 -3.223
H 0.247 2.629 -0.323
H -1.427 -2.251 -2.823

Rotational constants (GHz): 1.219, 0.790, 0.581